## Calculated conformers (isolated molecules, atoms numbered as in the SMILES, hydrogens last, machine-learned potential, ±0.4 kJ/mol)

### C=C/C=C(\C(=O)c1ccco1)[N+](=O)[O-]

conformer,shape,energy above the lowest (kJ/mol)
1,C1-C2-C3-C4 180°; C3-C4-C5-O6 47°; C4-C5-C7-C8 -174°; C3-C4-N12-O13 -159°,0.00
2,C1-C2-C3-C4 -180°; C3-C4-C5-O6 -48°; C4-C5-C7-C8 -7°; C3-C4-N12-O13 -23°,5.91
3,C1-C2-C3-C4 -178°; C3-C4-C5-O6 -52°; C4-C5-C7-C8 -7°; C3-C4-N12-O13 160°,5.94

### CC(=O)[C@@]1(N(C)C)CNCCC[C@@H]1C#C[C@@]12CCO[C@@H]1CC2

conformer,shape,energy above the lowest (kJ/mol)
1,C1-C2-C4-N5 -64°; C2-C4-N5-C6 -71°,0.00
2,C1-C2-C4-N5 -102°; C2-C4-N5-C6 54°,6.79
3,C1-C2-C4-N5 -48°; C2-C4-N5-C6 158°,7.67
4,C1-C2-C4-N5 -179°; C2-C4-N5-C6 -70°; hydrogen bond N9-H···N5 2.17 Å,12.29
5,C1-C2-C4-N5 61°; C2-C4-N5-C6 61°,14.74

### CC(=O)[C@@]1(N(C)C)CNCCC[C@@H]1C#C[C@]12CCO[C@@H]1CC2

conformer,shape,energy above the lowest (kJ/mol)
1,C1-C2-C4-N5 60°; C2-C4-N5-C6 -171°,0.00
2,C1-C2-C4-N5 67°; C2-C4-N5-C6 60°,0.23
3,C1-C2-C4-N5 58°; C2-C4-N5-C6 -171°,5.27
4,C1-C2-C4-N5 25°; C2-C4-N5-C6 -154°,12.91
5,C1-C2-C4-N5 -160°; C2-C4-N5-C6 -162°,14.60

### CC(=O)[C@@]1(N(C)C)CNCCC[C@@H]1C#C[C@]12CCO[C@H]1CC2

conformer,shape,energy above the lowest (kJ/mol)
1,C1-C2-C4-N5 -68°; C2-C4-N5-C6 -72°,0.00
2,C1-C2-C4-N5 -54°; C2-C4-N5-C6 157°,7.16
3,C1-C2-C4-N5 -71°; C2-C4-N5-C6 88°,12.66
4,C1-C2-C4-N5 61°; C2-C4-N5-C6 -171°,15.40
5,C1-C2-C4-N5 -54°; C2-C4-N5-C6 -67°,15.59

### C#C[C@@](Br)(Oc1nn[nH]n1)[Si](C)(C)c1nnno1

conformer,shape,energy above the lowest (kJ/mol)
1,C2-C3-O5-C6 -54°; C3-O5-C6-N7 179°; C2-C3-Si11-C12 60°; C3-Si11-C14-N15 129°,0.00
2,C2-C3-O5-C6 -52°; C3-O5-C6-N7 -8°; C2-C3-Si11-C12 55°; C3-Si11-C14-N15 108°,0.42
3,C2-C3-O5-C6 -54°; C3-O5-C6-N7 -3°; C2-C3-Si11-C12 54°; C3-Si11-C14-N15 -107°,1.29
4,C2-C3-O5-C6 -56°; C3-O5-C6-N7 0°; C2-C3-Si11-C12 -71°; C3-Si11-C14-N15 -130°,3.07
5,C2-C3-O5-C6 -52°; C3-O5-C6-N7 -8°; C2-C3-Si11-C12 -180°; C3-Si11-C14-N15 123°,3.46

### C=C/C=C(/Cl)C(=O)c1ccc(F)cc1

conformer,shape,energy above the lowest (kJ/mol)
1,C1-C2-C3-C4 179°; C3-C4-C6-O7 49°; C4-C6-C8-C9 20°,0.00
2,C1-C2-C3-C4 -38°; C3-C4-C6-O7 111°; C4-C6-C8-C9 -10°,14.14
3,C1-C2-C3-C4 -40°; C3-C4-C6-O7 98°; C4-C6-C8-C9 -1°,14.33